Electron affinities of radicals (calculated, isolated molecules, 298.15 K, ±0.5 kcal/mol)

radical	anion	electron affinity (kcal/mol)
O=C1OCC(C2CC2)[C]1F	O=C1OCC(C2CC2)[C-]1F	42.7
COC(=O)C1CC(N(C)C)[C](C(=O)CNC(C)=O)CN1	COC(=O)C1CC(N(C)C)[C-](C(=O)CNC(C)=O)CN1	57.7
COC(=O)C1CC(N(C)C)C(C(=O)[CH]NC(C)=O)CN1	COC(=O)C1CC(N(C)C)C(C(=O)[CH-]NC(C)=O)CN1	43.7
COC(=O)C1CC(N(C)C)C(C(=O)C[N]C(C)=O)CN1	COC(=O)C1CC(N(C)C)C(C(=O)C[N-]C(C)=O)CN1	72.1
[CH2]C(=O)NCC(=O)C1CNC(C(=O)OC)CC1N(C)C	[CH2-]C(=O)NCC(=O)C1CNC(C(=O)OC)CC1N(C)C	35.4
COC(=O)C1CC(N(C)C)C(C(=O)CNC(C)=O)C[N]1	COC(=O)C1CC(N(C)C)C(C(=O)CNC(C)=O)C[N-]1	42.9
COc1nnc2nnccc2c1SC1CC1[N]C(=O)c1nnco1	COc1nnc2nnccc2c1SC1CC1[N-]C(=O)c1nnco1	86.6
CC(C)[C](N)C(=O)NCC=O	CC(C)[C-](N)C(=O)NCC=O	28.8
CC(C)C(N)C(=O)[N]CC=O	CC(C)C(N)C(=O)[N-]CC=O	78.2
CC(C)C(N)C(=O)N[CH]C=O	CC(C)C(N)C(=O)N[CH-]C=O	42.3
[NH]Cc1cncc(Cc2ccccc2)c1	[NH-]Cc1cncc(Cc2ccccc2)c1	28.5
[NH]CC1CCN(Cl)C(=O)C1	[NH-]CC1CCN(Cl)C(=O)C1	30.5
NCC1[CH]C(=O)N(Cl)CC1	NCC1[CH-]C(=O)N(Cl)CC1	46.2
[O]C(=O)N1CCC(F)C1	O=C([O-])N1CCC(F)C1	78.0
CC(C)COC(=O)[C](O)C1CC1	CC(C)COC(=O)[C-](O)C1CC1	25.8
CC(C)COC(=O)C([O])C1CC1	CC(C)COC(=O)C([O-])C1CC1	56.6
CO[CH]C(=O)N=Cc1cccs1	CO[CH-]C(=O)N=Cc1cccs1	44.9
COC(=O)[C]1CC([N+](=O)[O-])OC1=O	COC(=O)[C-]1CC([N+](=O)[O-])OC1=O	76.3